One bond to hydrogen stretched or pressed: computed positions (Å) and forces (kcal/mol/Å, ±0.2); atoms in the order of the SMILES, hydrogens last

molecule                      bond    relaxed length (Å)  length (Å)  force on H, away from its neighbour (kcal/mol/Å)  energy above the relaxed shape (kcal/mol)
CC(=O)C/C=N\OC(=O)C[SiH3]     C1–H13  1.089               0.958       148.5                                             8.6
COC[C@H](C)OC(=O)C[C@@H]1CO1  C3–H16  1.097               1.009       82.8                                              3.4

# CC(=O)C/C=N\OC(=O)C[SiH3]

Positions:
C1 3.762 -1.864 0.939
C2 2.814 -0.739 1.253
O3 2.987 0.011 2.187
C4 1.621 -0.601 0.327
C5 0.696 0.497 0.732
N6 -0.354 0.859 0.109
O7 -0.525 0.049 -1.040
C8 -1.631 0.369 -1.798
O9 -1.831 -0.315 -2.760
C10 -2.492 1.500 -1.349
Si11 -3.756 0.962 -0.055
H12 3.258 -2.817 1.108
H13 4.017 -1.839 0.016
H14 4.637 -1.796 1.576
H15 1.979 -0.433 -0.692
H16 1.084 -1.551 0.277
H17 0.910 1.061 1.630
H18 -1.902 2.307 -0.925
H19 -3.034 1.847 -2.226
H20 -4.758 0.089 -0.693
H21 -4.418 2.169 0.471
H22 -3.101 0.231 1.043

Forces:
C1 -37.9 -4.3 135.9
C2 -0.1 0.4 3.8
O3 -0.7 0.0 -0.9
C4 0.3 0.2 0.2
C5 1.0 -0.1 0.2
N6 -0.8 0.0 -0.6
O7 -0.1 0.4 0.5
C8 0.3 0.6 0.7
O9 -0.2 -0.6 -0.8
C10 -0.1 -0.2 0.3
Si11 0.3 -0.4 -0.1
H12 -0.5 0.3 2.4
H13 39.8 4.0 -143.0
H14 -1.1 -0.4 2.0
H15 0.0 0.0 -0.3
H16 0.0 -0.2 0.0
H17 0.1 -0.1 0.0
H18 0.0 0.1 0.1
H19 -0.2 0.1 -0.3
H20 0.0 0.0 0.1
H21 -0.1 0.2 0.0
H22 -0.1 0.1 -0.1

# COC[C@H](C)OC(=O)C[C@@H]1CO1

Positions:
C1 -2.969 0.596 -0.511
O2 -2.370 0.263 0.726
C3 -2.064 -1.104 0.841
C4 -0.818 -1.516 0.075
C5 -0.487 -2.974 0.298
O6 0.283 -0.742 0.589
C7 0.632 0.357 -0.098
O8 0.187 0.666 -1.175
C9 1.665 1.146 0.661
C10 2.282 2.220 -0.184
C11 3.526 1.984 -0.904
O12 3.515 2.746 0.309
H13 -2.281 0.454 -1.345
H14 -3.240 1.647 -0.457
H15 -3.874 0.001 -0.673
H16 -2.839 -1.671 0.531
H17 -1.898 -1.295 1.901
H18 -0.922 -1.295 -0.985
H19 -0.348 -3.176 1.359
H20 0.428 -3.240 -0.228
H21 -1.294 -3.603 -0.074
H22 1.171 1.579 1.532
H23 2.433 0.471 1.038
H24 1.603 2.966 -0.576
H25 3.744 2.553 -1.798
H26 4.003 1.014 -0.827

Forces:
C1 -1.0 -0.7 0.3
O2 1.0 3.3 0.4
C3 60.5 41.3 24.3
C4 1.5 0.7 1.7
C5 0.3 0.8 -0.3
O6 0.4 0.0 -0.4
C7 -0.6 0.0 -0.9
O8 0.4 -0.3 0.7
C9 0.7 -0.1 0.4
C10 -0.2 -0.1 0.1
C11 0.5 -0.1 -0.1
O12 -0.2 -0.3 -0.1
H13 0.2 0.1 -0.2
H14 0.0 -0.2 0.1
H15 0.3 0.4 -0.2
H16 -64.0 -45.9 -25.7
H17 1.4 0.8 0.1
H18 0.0 0.0 -0.2
H19 0.1 -0.1 0.2
H20 -0.3 -0.1 0.1
H21 -0.3 -0.3 -0.1
H22 0.0 0.0 0.0
H23 -0.3 0.3 -0.2
H24 -0.1 0.1 0.0
H25 0.0 -0.2 0.1
H26 -0.1 0.4 0.0